**Conformers, computed (gas phase, atoms numbered as in the SMILES, hydrogens last, machine-learned potential, ±0.4 kJ/mol)**

**C1CC[C@@H]2CN[C@@H]3CCC[C@H]3[C@H]2CC1**

conformer: shape | ΔE (kJ/mol)
1: differs in other angles | 0.00
2: differs in other angles | 3.84
3: differs in other angles | 7.78
4: differs in other angles | 11.23
5: differs in other angles | 20.02

**C1CC[C@@H]2CN[C@H]3CCC[C@@H]3[C@@H]2CC1**

1: C3 on C4 equatorial; C8 on C7 equatorial; C10 on C11 equatorial; C13 on C12 axial | 0.00
2: C3 on C4 equatorial; C8 on C7 equatorial; C10 on C11 equatorial; C13 on C12 axial | 10.04
3: C3 on C4 equatorial; C8 on C7 equatorial; C10 on C11 equatorial; C13 on C12 axial | 14.77

**C1CC[C@@H]2CN[C@@H]3CCCC[C@@]23NC1**

1: N6 on C7 equatorial; N13 on C12 axial; C4 on C12 equatorial | 0.00
2: N6 on C7 equatorial; N13 on C12 axial; C4 on C12 equatorial | 8.16
3: N6 on C7 equatorial; N13 on C12 axial; C4 on C12 equatorial | 13.72
4: N6 on C7 equatorial; N13 on C12 axial; C4 on C12 equatorial | 19.84
5: differs in other angles | 28.78

**C1CC[C@@H]2CN[C@@H]3CCCC[C@]23NC1**

1: N6 on C7 axial; N13 on C12 axial; C4 on C12 equatorial | 0.00
2: differs in other angles | 6.68
3: differs in other angles | 7.79
4: differs in other angles | 10.90
5: differs in other angles | 16.26

**C1CC[C@@H]2CN[C@@H]3CNCC[C@@H]3[C@H]2CC1**

1: differs in other angles | 0.00
2: differs in other angles | 10.47
3: differs in other angles | 11.95
4: differs in other angles | 13.02
5: differs in other angles | 25.85

**C1CC[C@@H]2CN[C@H]3CNCC[C@@H]3[C@@H]2CC1**

1: C3 on C4 equatorial; C8 on C7 equatorial; C11 on C12 equatorial; C14 on C13 axial; N6 on C7 equatorial; C13 on C12 equatorial | 0.00
2: differs in other angles | 15.77
3: differs in other angles | 17.57
4: differs in other angles | 25.65